Geometry and vibrations of CCOC(=O)NCOC, C5H11NO3, computed (isolated molecules, Å, at the energy minimum)

20
C5H11NO3
C 0.342 -1.895 -1.867
H 0.946 -1.320 -1.162
H -1.995 -0.946 -1.415
H -1.973 0.171 -2.811
C -0.669 0.513 0.158
O 0.010 1.546 0.696
H -0.646 1.063 2.592
H 0.429 2.467 2.426
H 0.997 -2.485 -2.500
C 1.444 0.560 2.396
H 1.639 0.541 3.468
C 0.252 1.442 2.110
O -1.089 -0.435 0.780
H 1.249 -0.458 2.065
O -0.402 -1.049 -2.724
H 2.331 0.938 1.891
N -0.826 0.710 -1.179
H -0.348 1.494 -1.585
C -1.373 -0.302 -2.039
H -0.319 -2.555 -1.301

Frequencies (harmonic, cm-1): 44, 62, 104, 114, 130, 198, 221, 260, 346, 375, 399, 480, 506, 607, 700, 792, 811, 891, 938, 957, 1059, 1110, 1126, 1169, 1179, 1185, 1209, 1232, 1273, 1342, 1352, 1401, 1426, 1433, 1481, 1494, 1498, 1500, 1502, 1515, 1516, 1556, 1791, 3018, 3049, 3064, 3082, 3085, 3125, 3134, 3138, 3148, 3153, 3653
Zero-point energy: 107.1 kcal/mol
Entropy at 298.15 K (vibrations below 60 cm^-1 counted as 60): 421.8 J/(mol K)
Rotational constants (GHz): 3.263, 0.874, 0.793